Enthalpies of isomers, computed (gas phase, 298.15 K)

C8H7NO3 (±0.5 kcal/mol):

isomer: ΔH relative to the lowest isomer listed (kcal/mol)
NC(=O)c1ccccc1OC=O: 0.0
CC(=O)c1cncc(C(=O)O)c1: 0.3
NC(=O)C(=O)Oc1ccccc1: 0.7
CC(=O)Oc1cncc(C=O)c1: 16.9
COC(=O)c1ccc(C=O)cn1: 18.0
COC(=O)c1ncccc1C=O: 20.8
CC(=O)Oc1ccc(CC#N)o1: 29.2
NC(=O)C(=C=O)Cc1ccco1: 31.7
O=C(O)/C(=N/O)c1ccccc1: 37.3
CC(=O)c1ccc(ON=O)cc1: 70.4
CC(=O)c1cccc([N+](=O)[O-])c1: 70.5
CC#Cc1cc(C(=O)OC)on1: 80.8

C8H16N2O2 (±0.2 kcal/mol):

O/N=C/[C@H](O)C[C@@H]1CCCCN1: 0.0
O/N=C/[C@H](O)C[C@H]1CCCCN1: 1.9
O/N=C\[C@H](O)C[C@H]1CCCCN1: 2.7
O/N=C\[C@H](O)C[C@@H]1CCCCN1: 4.8

C8H12O3 (±0.5 kcal/mol):

CC/C=C/C(=O)COC(C)=O: 0.0
C=C[C@H]1C(=O)OC[C@@H]1CCO: 4.9
CC(=O)CC[C@H](C=O)[C@H]1CO1: 27.2
COC[C@H]1C=C(OC(C)=O)C1: 32.7

C17H27BrN4S (±0.3 kcal/mol):

Br[C@H]1C[C@H](Sc2ncc(CNC3CCCCCC3)cn2)CCN1: 0.0
Br[C@H]1C[C@@H](Sc2ncc(CNC3CCCCCC3)cn2)CCN1: 5.3

C6H9NO3 (±0.2 kcal/mol):

NCCC(=O)/C=C(\O)C=O: 0.0
NCCC(=O)/C=C(/O)C=O: 4.4

C7H16O3S (±0.5 kcal/mol):

CC(C)C[C@H](O)[C@@H](O)[S@@](C)=O: 0.0
COC(CCCO)(OC)SC: 11.4
CC(C)COCOC[S@](C)=O: 21.3

C10H16F2O3 (±0.2 kcal/mol):

O=C[C@H]([C@@H](O)F)[C@]1(O)CCC[C@@H](F)CC1: 0.0
O=C[C@H]([C@H](O)F)[C@@]1(O)CCC[C@H](F)CC1: 0.2
O=C[C@H]([C@H](O)F)[C@]1(O)CCC[C@H](F)CC1: 0.4
O=C[C@H]([C@H](O)F)[C@]1(O)CCC[C@@H](F)CC1: 1.0

C8H7N3 (±0.2 kcal/mol):

N#C/C=N\Cc1ccncc1: 0.0
N#C/C=N/Cc1ccncc1: 0.3